## Conformers (computed, isolated molecules, atoms numbered as in the SMILES, hydrogens last, machine-learned potential, ±0.4 kJ/mol)

### C[C@@]12CCCC[C@@H]1CCN2/C=C/[Si](C)(C)C

conformer  shape                                                                                             energy above the lowest (kJ/mol)
1          C9-N10-C11-C12 11°; C11-C12-Si13-C14 -117°; C1 on C2 axial; N10 on C2 equatorial; C8 on C7 axial  0.00
2          C9-N10-C11-C12 -4°; C11-C12-Si13-C14 -2°                                                          13.94
3          C9-N10-C11-C12 -168°; C11-C12-Si13-C14 -5°; C1 on C2 axial; N10 on C2 equatorial; C8 on C7 axial  15.22

### C/N=C(/CC=O)CC(C)=O

conformer  shape                                                                     energy above the lowest (kJ/mol)
1          N2-C3-C4-C5 -123°; C3-C4-C5-O6 -6°; N2-C3-C7-C8 -167°; C3-C7-C8-C9 -141°  0.00
2          N2-C3-C4-C5 117°; C3-C4-C5-O6 4°; N2-C3-C7-C8 95°; C3-C7-C8-C9 -167°      3.24
3          N2-C3-C4-C5 -107°; C3-C4-C5-O6 -1°; N2-C3-C7-C8 -108°; C3-C7-C8-C9 91°    4.40
4          N2-C3-C4-C5 106°; C3-C4-C5-O6 91°; N2-C3-C7-C8 93°; C3-C7-C8-C9 -178°     5.15

### C/N=C(\CC=O)CC(C)=O

conformer  shape                                                                    energy above the lowest (kJ/mol)
1          N2-C3-C4-C5 -82°; C3-C4-C5-O6 8°; N2-C3-C7-C8 119°; C3-C7-C8-C9 -89°     0.00
2          N2-C3-C4-C5 -96°; C3-C4-C5-O6 0°; N2-C3-C7-C8 -102°; C3-C7-C8-C9 95°     2.77
3          N2-C3-C4-C5 175°; C3-C4-C5-O6 -52°; N2-C3-C7-C8 121°; C3-C7-C8-C9 -180°  2.97
4          N2-C3-C4-C5 -102°; C3-C4-C5-O6 -4°; N2-C3-C7-C8 -114°; C3-C7-C8-C9 167°  3.77
5          N2-C3-C4-C5 -70°; C3-C4-C5-O6 112°; N2-C3-C7-C8 105°; C3-C7-C8-C9 -95°   4.17